Computed isomers (gas phase, 298.15 K)

C7H18NO2P (±0.2 kcal/mol)

isomer: enthalpy above the lowest of these (kcal/mol)
- CN(C)C[C@@H](O)[C@H](O)P(C)C: 0.0
- CN(C)C[C@@H](O)[C@@H](O)P(C)C: 0.2

C9H20O3SSi (±0.2 kcal/mol)

- C[C@@H](C[S@](C)=O)OC(=O)C[Si](C)(C)C: 0.0
- C[C@@H](C[S@@](C)=O)OC(=O)C[Si](C)(C)C: 1.0

C17H25ClN2O3S (±0.3 kcal/mol)

- CS[C@@]1(O)C[C@@H]2[C@@H](Cl)[C@H](Oc3ncc(C)cn3)CC[C@@]2(CCO)C1: 0.0
- CS[C@@]1(O)C[C@@H]2[C@H](Cl)[C@@H](Oc3ncc(C)cn3)CC[C@@]2(CCO)C1: 0.8
- CS[C@@]1(O)C[C@@H]2[C@@H](Cl)[C@@H](Oc3ncc(C)cn3)CC[C@@]2(CCO)C1: 1.1
- CS[C@@]1(O)C[C@@H]2[C@H](Cl)[C@H](Oc3ncc(C)cn3)CC[C@@]2(CCO)C1: 2.6

C8H14OS (±0.5 kcal/mol)

- C1CO[C@@H]2CSCC[C@H]2C1: 0.0
- C1CS[C@@H]2CCOC[C@H]2C1: 2.2
- C1CC[C@@H]2CSC[C@H]2OC1: 8.3
- CO[C@@H]1CC[C@H]2SCC[C@@H]12: 8.6

C6H11BrO (±0.4 kcal/mol)

- O[C@@H]1CCCC[C@H]1Br: 0.0
- O[C@H]1CC[C@H](Br)CC1: 1.4
- O[C@@H]1CCC[C@@H](Br)C1: 1.8
- OC[C@@H]1CCC[C@@H]1Br: 8.9
- OC[C@@H]1CC[C@@H](Br)C1: 9.2
- CO[C@@H]1CCC[C@H]1Br: 17.8
- CO[C@@H]1CC[C@@H](Br)C1: 17.9
- OCC[C@@H]1CC[C@H]1Br: 26.6

C12H18 (±0.5 kcal/mol)

- C=C(C)[C@H]1CC[C@H](C#CC)CC1: 0.0
- C#CC[C@H]1CC[C@H](CC=C)CC1: 5.3
- C#C[C@H]1CC[C@H](C2CCC2)CC1: 9.5
- C#CC[C@H]1CC[C@H](C2CC2)CC1: 11.1
- CC#C/C=C\[C@@H]1C[C@H]1C(C)(C)C: 19.5
- C=C(C)[C@@H]1C[C@@H]1/C=C/C1CCC1: 19.9
- C=CC/C=C(/C1CCC1)C1CC1: 25.2
- C#CC[C@@H]1C[C@H]1/C=C/C(C)(C)C: 26.9

C7H11NS (±0.4 kcal/mol)

- CC(C)(C)c1nccs1: 0.0
- CC(C)(C)c1cscn1: 0.2

C6H7ClO2 (±0.19 kcal/mol)

- C=CO[C@@H](Cl)/C=C/C=O: 0.0
- C=CO[C@@H](Cl)/C=C\C=O: 2.6